Electron affinities of radicals, computed (isolated molecules, 298.15 K, ±2 kJ/mol)

radical              anion                 electron affinity (kJ/mol)
N#C[C]1CN1CF         N#C[C-]1CN1CF         185.4
N#C[C]1CN1c1ccccc1   N#C[C-]1CN1c1ccccc1   195.9
Fc1ccc(N2CC2[S])cc1  Fc1ccc(N2CC2[S-])cc1  246.5